## Computed electron affinities of radicals (gas phase, 298.15 K, ±1.8 kJ/mol)

radical: anion; electron affinity (kJ/mol)
[NH]C(=O)N1CCC(F)C1: [NH-]C(=O)N1CCC(F)C1; 257.3
CC([NH])(O)CCO: CC([NH-])(O)CCO; 191.6
CC(N)([O])CCO: CC(N)([O-])CCO; 263.5
CC(N)(O)CC[O]: CC(N)(O)CC[O-]; 263.8
[CH2]C(=O)C(C)CCCl: [CH2-]C(=O)C(C)CCCl; 205.6
C[C](CCCl)C(C)=O: CC(=O)[C-](C)CCCl; 173.9
[C]#CC(O)C=C: [C-]#CC(O)C=C; 321.5
C#CC([O])C=C: C#CC([O-])C=C; 232.6